Electron affinities of radicals (computed, gas phase, 298.15 K, ±0.7 kcal/mol):

radical: anion; electron affinity (kcal/mol)
- CCOC(=O)C1(N)C[N]1: CCOC(=O)C1(N)C[N-]1; 34.7
- CCOC(=O)[C]1CCCC1: CCOC(=O)[C-]1CCCC1; 31.0
- CCOC(=O)N(C(=O)[CH]N(C)C)C1CC(P(C)C)OS1: CCOC(=O)N(C(=O)[CH-]N(C)C)C1CC(P(C)C)OS1; 36.0
- CCOC(=O)N(C([O])c1cnnnc1)[Si](C)(C)CC(N)=O: CCOC(=O)N(C([O-])c1cnnnc1)[Si](C)(C)CC(N)=O; 93.0
- CCOC(=O)N(C(O)c1cnnnc1)[Si](C)(C)[CH]C(N)=O: CCOC(=O)N(C(O)c1cnnnc1)[Si](C)(C)[CH-]C(N)=O; 66.8
- CCOC(=O)N(C(O)c1cnnnc1)[Si](C)(C)CC([NH])=O: CCOC(=O)N(C(O)c1cnnnc1)[Si](C)(C)CC([NH-])=O; 86.7
- CCO[C](C(=O)Nc1cscn1)N(C)C(=O)c1ccccc1: CCO[C-](C(=O)Nc1cscn1)N(C)C(=O)c1ccccc1; 47.5
- CCOC(C(=O)[N]c1cscn1)N(C)C(=O)c1ccccc1: CCOC(C(=O)[N-]c1cscn1)N(C)C(=O)c1ccccc1; 79.2